## Reaction thermochemistry (calculated, isolated molecules, 298.15 K, machine-learned potential, ±2 kJ/mol)

reaction: type, ΔH (kJ/mol), ΔG (kJ/mol)
- COC(C)(N)C#N + O ⇌ COC(C)(N)C(N)=O: addition of water to the C≡N bond, -93, -45
- COC(C)(N)C#N + ClCl ⇌ CC(N)(C#N)OCCl + Cl: chlorination of a saturated carbon, -128, -124
- COC(C)(N)C#N + ClCl ⇌ COC(N)(C#N)CCl + Cl: chlorination of a saturated carbon, -105, -104
- COC(C)(N)C#N + C ⇌ CC + COC(N)C#N: exchange of groups with methane, 31, 26